## Computed conformers (isolated molecules, atoms numbered as in the SMILES, hydrogens last, from a machine-learned potential, ±0.1 kcal/mol)

### O=C(O)C(CC1CC1)C(=O)O

| conformer | shape | energy above the lowest (kcal/mol) |
| --- | --- | --- |
| 1 | O1-C2-O3-H12 -179°; O1-C2-C4-C5 -63°; C2-C4-C5-C6 -65°; C4-C5-C6-C7 -157°; C2-C4-C9-O10 11°; hydrogen bond O3-H···O10 1.73 Å | 0.00 |
| 2 | O1-C2-O3-H12 0°; O1-C2-C4-C5 62°; C2-C4-C5-C6 62°; C4-C5-C6-C7 -158°; C2-C4-C9-O10 128° | 0.53 |
| 3 | O1-C2-O3-H12 -1°; O1-C2-C4-C5 102°; C2-C4-C5-C6 172°; C4-C5-C6-C7 -149°; C2-C4-C9-O10 107° | 0.65 |
| 4 | O1-C2-O3-H12 1°; O1-C2-C4-C5 -8°; C2-C4-C5-C6 175°; C4-C5-C6-C7 -82°; C2-C4-C9-O10 -125° | 1.01 |

### O=C(O)[C@H](CC1CC1)C1CC1

| conformer | shape | energy above the lowest (kcal/mol) |
| --- | --- | --- |
| 1 | O1-C2-O3-H12 0°; O1-C2-C4-C5 53°; C2-C4-C5-C6 65°; C4-C5-C6-C7 -88°; C2-C4-C9-C10 -152° | 0.00 |
| 2 | O1-C2-O3-H12 -1°; O1-C2-C4-C5 -126°; C2-C4-C5-C6 59°; C4-C5-C6-C7 151°; C2-C4-C9-C10 -77° | 0.61 |
| 3 | O1-C2-O3-H12 -1°; O1-C2-C4-C5 93°; C2-C4-C5-C6 174°; C4-C5-C6-C7 -80°; C2-C4-C9-C10 -80° | 0.85 |
| 4 | O1-C2-O3-H12 0°; O1-C2-C4-C5 44°; C2-C4-C5-C6 178°; C4-C5-C6-C7 -79°; C2-C4-C9-C10 -21° | 1.82 |
| 5 | O1-C2-O3-H12 -1°; O1-C2-C4-C5 -42°; C2-C4-C5-C6 -67°; C4-C5-C6-C7 -88°; C2-C4-C9-C10 -87° | 1.99 |

### O=C(O)[C@H](C[C@H]1CO1)c1cccs1

| conformer | shape | energy above the lowest (kcal/mol) |
| --- | --- | --- |
| 1 | O1-C2-O3-H14 2°; O1-C2-C4-C5 28°; C2-C4-C5-C6 178°; C4-C5-C6-C7 -141°; C2-C4-C9-C10 58° | 0.00 |
| 2 | O1-C2-O3-H14 2°; O1-C2-C4-C5 33°; C2-C4-C5-C6 176°; C4-C5-C6-C7 -136°; C2-C4-C9-C10 51° | 0.02 |
| 3 | O1-C2-O3-H14 2°; O1-C2-C4-C5 27°; C2-C4-C5-C6 175°; C4-C5-C6-C7 96°; C2-C4-C9-C10 -121° | 0.79 |
| 4 | O1-C2-O3-H14 2°; O1-C2-C4-C5 26°; C2-C4-C5-C6 65°; C4-C5-C6-C7 90°; C2-C4-C9-C10 -109° | 1.09 |
| 5 | O1-C2-O3-H14 -2°; O1-C2-C4-C5 52°; C2-C4-C5-C6 74°; C4-C5-C6-C7 -130°; C2-C4-C9-C10 -116° | 1.27 |

### O=C(O)[C@H](C[C@@H]1CO1)c1cccs1

| conformer | shape | energy above the lowest (kcal/mol) |
| --- | --- | --- |
| 1 | O1-C2-O3-H14 2°; O1-C2-C4-C5 27°; C2-C4-C5-C6 64°; C4-C5-C6-C7 135°; C2-C4-C9-C10 49° | 0.00 |
| 2 | O1-C2-O3-H14 2°; O1-C2-C4-C5 36°; C2-C4-C5-C6 67°; C4-C5-C6-C7 -96°; C2-C4-C9-C10 57° | 0.71 |
| 3 | O1-C2-O3-H14 2°; O1-C2-C4-C5 38°; C2-C4-C5-C6 67°; C4-C5-C6-C7 -96°; C2-C4-C9-C10 -118° | 0.73 |
| 4 | O1-C2-O3-H14 2°; O1-C2-C4-C5 28°; C2-C4-C5-C6 178°; C4-C5-C6-C7 -92°; C2-C4-C9-C10 -115° | 1.11 |
| 5 | O1-C2-O3-H14 -3°; O1-C2-C4-C5 -137°; C2-C4-C5-C6 61°; C4-C5-C6-C7 139°; C2-C4-C9-C10 -115° | 1.32 |

### O=C(O)[C@H](CCCO)C(F)F

| conformer | shape | energy above the lowest (kcal/mol) |
| --- | --- | --- |
| 1 | O1-C2-O3-H12 -2°; O1-C2-C4-C5 -103°; C2-C4-C5-C6 54°; C4-C5-C6-C7 57°; C5-C6-C7-O8 53° | 0.00 |
| 2 | O1-C2-O3-H12 1°; O1-C2-C4-C5 -6°; C2-C4-C5-C6 -69°; C4-C5-C6-C7 167°; C5-C6-C7-O8 -60° | 0.59 |
| 3 | O1-C2-O3-H12 -6°; O1-C2-C4-C5 150°; C2-C4-C5-C6 -73°; C4-C5-C6-C7 66°; C5-C6-C7-O8 -64° | 0.87 |
| 4 | O1-C2-O3-H12 3°; O1-C2-C4-C5 -168°; C2-C4-C5-C6 84°; C4-C5-C6-C7 -64°; C5-C6-C7-O8 67° | 1.10 |
| 5 | O1-C2-O3-H12 0°; O1-C2-C4-C5 82°; C2-C4-C5-C6 161°; C4-C5-C6-C7 -177°; C5-C6-C7-O8 178° | 1.43 |

### O=C(O)[C@H](CCCl)Oc1ccccc1

| conformer | shape | energy above the lowest (kcal/mol) |
| --- | --- | --- |
| 1 | O1-C2-O3-H15 -1°; O1-C2-C4-C5 -90°; C2-C4-C5-C6 177°; C4-C5-C6-Cl7 -65°; C2-C4-O8-C9 -69° | 0.00 |
| 2 | O1-C2-O3-H15 178°; O1-C2-C4-C5 -51°; C2-C4-C5-C6 76°; C4-C5-C6-Cl7 65°; C2-C4-O8-C9 -156° | 0.50 |
| 3 | O1-C2-O3-H15 -178°; O1-C2-C4-C5 -76°; C2-C4-C5-C6 180°; C4-C5-C6-Cl7 -62°; C2-C4-O8-C9 -85° | 0.56 |
| 4 | O1-C2-O3-H15 -1°; O1-C2-C4-C5 -89°; C2-C4-C5-C6 175°; C4-C5-C6-Cl7 -179°; C2-C4-O8-C9 -70° | 0.92 |
| 5 | O1-C2-O3-H15 -2°; O1-C2-C4-C5 -88°; C2-C4-C5-C6 66°; C4-C5-C6-Cl7 67°; C2-C4-O8-C9 -67° | 1.07 |